**Dissociation curves (calculated, gas phase, molecules kept rigid in the shapes that they have in contact, zero with the same shapes far apart, ±0.4 kJ/mol)**

**C/C(O)=C/Cl and water, O, Cl···O**

distance (Å): energy (kJ/mol)
2.85: -15
3.05: -24
3.25: -27
3.45: -25
3.65: -22
3.95: -16
4.25: -11
4.75: -6
5.25: -3
6.25: 0
7.25: 0
9.25: 0

**FC(F)(F)C=S and ethylene, C=C, C···C**

3.35: -4
3.55: -9
3.75: -10
3.95: -9
4.15: -8
4.45: -6
4.75: -5
5.25: -3
5.75: -2
6.75: -1
7.75: 0
9.75: 0

**C#C[C@@H](Br)CC and ammonia, N, Br···N**

3.19: -10
3.39: -15
3.59: -17
3.79: -16
3.99: -14
4.29: -11
4.59: -9
5.09: -5
5.59: -3
6.59: -2
7.59: -1
9.59: 0

**C1CC1C1CC1 and ethylene, C=C, C···C**

3.32: -3
3.52: -7
3.72: -8
3.92: -7
4.12: -6
4.42: -5
4.72: -3
5.22: -2
5.72: -1
6.72: 0
7.72: 0
9.72: 0

**N/N=C/Br and ethane, CC, Br···C**

3.70: -6
3.90: -10
4.10: -11
4.30: -10
4.50: -9
4.80: -7
5.10: -5
5.60: -3
6.10: -2
7.10: -1
8.10: 0
10.10: 0

**C[C@@H](Cl)C(F)F and acetaldehyde, CC=O, C···O**

2.73: -9
2.93: -17
3.13: -18
3.33: -17
3.53: -15
3.83: -12
4.13: -9
4.63: -6
5.13: -4
6.13: -2
7.13: -1
9.13: 0